Electron affinities of radicals, calculated (isolated molecules, 298.15 K, from a machine-learned potential, ±0.02 eV)

| radical | anion | electron affinity (eV) |
| --- | --- | --- |
| O=C(O)[C](O)c1ccc(CCO)[nH]1 | O=C(O)[C-](O)c1ccc(CCO)[nH]1 | 1.651 |
| O=C(O)C(O)C1=CC=C(CCO)[N]1 | O=C(O)C(O)c1ccc(CCO)[n-]1 | 3.059 |
| [CH2]S(=O)(=O)COC(=O)C(O)S(C)(=O)=O | [CH2-]S(=O)(=O)COC(=O)C(O)S(C)(=O)=O | 3.121 |
| CS(=O)(=O)[CH]OC(=O)C(O)S(C)(=O)=O | CS(=O)(=O)[CH-]OC(=O)C(O)S(C)(=O)=O | 2.802 |
| CS(=O)(=O)COC(=O)[C](O)S(C)(=O)=O | CS(=O)(=O)COC(=O)[C-](O)S(C)(=O)=O | 2.888 |
| [CH2]S(=O)(=O)C(O)C(=O)OCS(C)(=O)=O | [CH2-]S(=O)(=O)C(O)C(=O)OCS(C)(=O)=O | 3.143 |
| CC(C)(C)C1CO[C](C(=O)OO)C1 | CC(C)(C)C1CO[C-](C(=O)OO)C1 | 1.508 |
| CC(C)(C)C1COC(C(=O)O[O])C1 | CC(C)(C)C1COC(C(=O)O[O-])C1 | 2.650 |